# Conformers, calculated (gas phase, atoms numbered as in the SMILES, hydrogens last, ±0.1 kcal/mol)

## CCOc1ccccc1Br

conformer: shape, energy above the lowest (kcal/mol)
1: C1-C2-O3-C4 180°; C2-O3-C4-C5 0°, 0.00
2: C1-C2-O3-C4 78°; C2-O3-C4-C5 5°, 1.25

19
CCOc1ccccc1Br conformer 1, 0.00 kcal/mol
C -1.149 -2.414 -1.969
C -0.366 -1.765 -0.856
O -0.655 -0.373 -0.900
C -0.059 0.419 0.019
C 0.813 -0.037 1.007
C 1.377 0.858 1.913
C 1.081 2.211 1.848
C 0.213 2.675 0.865
C -0.348 1.788 -0.038
Br -1.516 2.430 -1.369
H -0.968 -3.487 -1.973
H -0.850 -2.005 -2.932
H -2.214 -2.239 -1.834
H -0.658 -2.168 0.117
H 0.708 -1.920 -0.986
H 1.056 -1.086 1.074
H 2.050 0.484 2.671
H 1.518 2.904 2.552
H -0.032 3.725 0.792

19
CCOc1ccccc1Br conformer 2, 1.25 kcal/mol
C 0.633 2.631 -0.403
C 1.432 1.659 0.439
O 0.593 0.783 1.186
C 0.016 -0.260 0.548
C 0.250 -0.615 -0.781
C -0.380 -1.725 -1.335
C -1.251 -2.496 -0.581
C -1.493 -2.151 0.745
C -0.868 -1.046 1.298
Br -1.206 -0.595 3.096
H -0.030 3.214 0.232
H 1.308 3.313 -0.920
H 0.029 2.116 -1.148
H 2.138 1.082 -0.160
H 2.000 2.191 1.198
H 0.920 -0.029 -1.391
H -0.183 -1.979 -2.367
H -1.741 -3.357 -1.012
H -2.166 -2.735 1.356

## CCBOC(F)(F)F

1: C1-C2-B3-O4 -1°; C2-B3-O4-C5 -179°; B3-O4-C5-F6 179°, 0.00
2: C1-C2-B3-O4 -143°; C2-B3-O4-C5 -177°; B3-O4-C5-F6 -179°, 0.78
3: C1-C2-B3-O4 -175°; C2-B3-O4-C5 -179°; B3-O4-C5-F6 179°, 0.86
4: C1-C2-B3-O4 -102°; C2-B3-O4-C5 176°; B3-O4-C5-F6 -178°, 1.08

14
CCBOC(F)(F)F conformer 1, 0.00 kcal/mol
C 0.790 1.869 0.065
C -0.026 1.042 1.053
B -0.429 -0.386 0.595
O -0.032 -0.793 -0.661
C -0.364 -2.013 -1.134
F 0.112 -2.137 -2.361
F 0.145 -2.989 -0.389
F -1.683 -2.184 -1.180
H 1.009 2.859 0.460
H 1.737 1.383 -0.165
H 0.256 1.993 -0.875
H 0.500 0.940 2.009
H -0.953 1.560 1.324
H -1.062 -1.144 1.259

14
CCBOC(F)(F)F conformer 2, 0.78 kcal/mol
C -1.155 0.264 2.008
C 0.125 -0.156 1.281
B 0.156 0.223 -0.224
O 0.747 -0.661 -1.101
C 0.856 -0.367 -2.414
F 1.428 -1.385 -3.032
F 1.601 0.716 -2.618
F -0.331 -0.152 -2.975
H -1.086 0.067 3.076
H -1.352 1.327 1.876
H -2.020 -0.280 1.629
H 0.333 -1.217 1.424
H 0.975 0.377 1.728
H -0.278 1.244 -0.658

14
CCBOC(F)(F)F conformer 3, 0.86 kcal/mol
C 1.480 0.724 -1.708
C 1.060 0.647 -0.242
B -0.228 -0.179 0.037
O -0.692 -0.186 1.337
C -1.793 -0.888 1.673
F -2.013 -0.743 2.968
F -1.652 -2.187 1.418
F -2.871 -0.463 1.018
H 2.395 1.300 -1.833
H 1.655 -0.270 -2.118
H 0.707 1.194 -2.314
H 0.923 1.648 0.179
H 1.860 0.206 0.364
H -0.831 -0.803 -0.778

14
CCBOC(F)(F)F conformer 4, 1.08 kcal/mol
C 0.619 -1.852 0.893
C 0.819 -0.339 1.110
B -0.267 0.431 0.309
O 0.110 1.012 -0.883
C -0.799 1.622 -1.672
F -0.194 2.055 -2.764
F -1.774 0.793 -2.038
F -1.362 2.665 -1.066
H 1.340 -2.425 1.471
H -0.378 -2.169 1.196
H 0.748 -2.117 -0.156
H 0.727 -0.122 2.175
H 1.822 -0.051 0.794
H -1.411 0.498 0.630